## Geometry, computed (gas phase, Å, at the energy minimum)

### CC(=O)N[C@H]1CCCC[C@H]1[C@H](CO)C(F)F, C11H19F2NO2

35
C11H19F2NO2
H -2.9743 -1.1103 2.8959
O -2.5846 0.9582 1.2592
C 2.5199 0.7212 1.1833
C 1.3948 1.7095 0.8984
C -0.6201 -1.5982 -2.3874
C 2.7690 -0.1646 -0.0301
H 1.7081 -1.4537 -1.3773
H 1.7086 2.3804 0.0953
C -2.1603 -0.4357 3.1494
N -0.4541 0.2587 1.5660
H 1.1814 2.3269 1.7720
H 1.1654 -1.5754 0.2894
F -1.4784 1.0989 -2.8710
F -3.0664 -0.2206 -2.1511
H -1.3413 -1.0041 3.5851
H 3.1382 0.4547 -0.8525
C -1.7657 0.3263 1.9089
H -1.3707 -1.1058 -0.4573
O 0.2371 -1.1171 -3.4092
H -1.5662 -1.9483 -2.8036
H -0.6351 1.7684 0.2147
C -1.9384 0.4303 -1.7577
H -2.5348 0.2745 3.8835
C 1.4949 -0.8713 -0.4835
H -2.2255 1.1666 -1.0145
H 0.1643 -0.2537 2.1678
H 0.7278 0.7902 -1.5706
C 0.1100 1.0117 0.4540
C 0.3712 0.1246 -0.7788
H 3.5460 -0.8990 0.1856
H -0.1993 -0.3705 -3.8254
H 3.4258 1.2615 1.4596
C -0.9005 -0.5699 -1.2879
H 2.2688 0.0954 2.0468
H -0.1155 -2.4598 -1.9570

Rotational constants (GHz): 0.576, 0.465, 0.312

### CC(=O)N[C@H]1CCCC[C@H]1N(C)c1ccccc1P(C)C, C17H27N2OP

48
C17H27N2OP
C -1.1421 -3.7622 -0.2829
H 0.2218 2.7079 3.5468
H 0.5121 -1.9352 -3.7777
N -1.1999 0.3990 0.4140
H 4.0936 0.4629 -1.7672
C 2.7185 -0.2373 -0.3146
H 0.6970 4.0368 2.5043
H -1.5263 -1.5495 2.2478
O 3.3401 -0.9753 0.4339
H 2.6791 2.7088 3.2924
H -0.7902 -3.2543 -2.3229
C 2.0494 2.3450 2.4797
H 2.4080 0.5417 -2.3235
H -2.5830 1.1330 -2.0698
C -0.2502 2.4057 1.4712
H 0.1202 2.7219 0.4925
H 1.5528 0.5099 3.4846
C -0.3881 -1.3306 -3.8814
H -0.7315 0.5800 2.4778
C 1.0768 0.2593 1.4173
H -2.9373 0.6178 1.6327
H -1.2427 -1.9830 -4.0657
C -2.5844 0.8341 0.6149
P -0.6045 -0.2491 -2.4132
C -1.3661 -1.9232 1.2446
H 1.0216 0.8253 -0.6250
H -1.2477 2.8273 1.5866
H -2.6839 1.9013 0.4307
H 3.2582 -1.0179 -2.2130
H -1.1220 -4.8253 -0.4774
H 2.9524 0.3707 2.4297
C -0.3222 0.8777 1.4976
H 1.0096 -0.8203 1.5685
H -1.4917 -3.9840 1.8258
C 1.9694 0.8266 2.5233
C 3.1284 -0.0402 -1.7541
H -3.2278 0.3052 -0.0835
C -0.9642 -1.4840 -1.1082
C -1.1664 -1.0227 0.2005
C -0.9550 -2.8656 -1.3286
C -2.2741 0.4068 -2.8168
H 2.5214 2.6556 1.5444
C -1.3487 -3.2917 1.0082
N 1.6448 0.4911 0.0972
C 0.6560 2.9489 2.5714
H -2.2062 0.9182 -3.7776
H -3.0197 -0.3857 -2.8891
H -0.2554 -0.6811 -4.7465

Rotational constants (GHz): 0.375, 0.238, 0.220

### CC(=O)N[C@H]1CCCC[C@H]2CC[C@H]21, C11H19NO

32
C11H19NO
H 3.3000 -0.6535 1.3388
H 1.5579 -2.0780 2.3858
N -0.7441 0.7528 0.7623
C -1.7767 1.5001 1.2311
H 2.2030 -1.8930 -0.4658
C 0.5197 -0.5871 -2.4251
C 1.1798 -1.1629 1.9348
C -1.4829 2.9699 1.4160
H -1.5431 -0.4000 -2.9709
H -1.5953 -1.9701 -1.0808
C 1.5454 -0.0993 -1.4016
C 2.2608 -0.4130 1.1242
H 0.1438 -2.4833 0.4686
H -0.9612 0.8876 -1.9474
H -1.5947 -1.0350 1.2171
H 2.5318 -0.0385 -1.8677
H -2.5984 -0.5532 -0.8228
C -0.9019 -0.6620 0.4600
H 0.5969 -1.6742 -2.5278
H -1.9836 3.5265 0.6254
H 0.1036 1.2233 0.5065
C 0.3970 -1.4343 0.6254
C -0.9203 -0.1954 -2.0979
H 1.2949 0.9275 -1.1147
C 1.6588 -0.9910 -0.1779
H -0.4188 3.1975 1.3893
H 0.7691 -0.1676 -3.4015
O -2.8715 1.0240 1.4803
H 0.6509 -0.5871 2.6921
H 2.1440 0.6708 1.1810
C -1.5641 -0.8913 -0.9030
H -1.9007 3.2898 2.3663

Rotational constants (GHz): 1.052, 0.653, 0.529

### CC(=O)N[C@H]1CCCC[C@@H]2CC[C@H]21, C11H19NO

32
C11H19NO
C -1.4657 0.7916 -1.9955
H -1.1503 3.3437 2.7673
C 0.2645 0.4462 -0.7869
H -1.0147 1.8144 3.6549
C 1.3798 -2.2133 -0.3434
C -0.9117 -0.4396 -1.2441
H -2.5428 0.9446 -2.0000
C 0.1675 -2.7292 -1.1283
H 0.0740 -1.6689 1.2621
H 1.7656 -1.4545 1.6485
C 0.9171 0.1801 0.5662
H -0.1215 2.5617 -1.4917
H -1.4393 -2.1530 -2.4372
H 0.1923 3.0985 3.8749
H -1.0974 0.8110 -3.0219
H 0.1027 -1.4150 -2.8330
C -0.5475 -1.6976 -1.9988
H -0.4780 0.2591 2.1722
C 0.3924 2.0979 2.0124
C -0.4544 2.6026 3.1559
H -1.1679 1.9801 -0.1848
O 1.1820 2.8192 1.4271
H 1.0401 0.3852 -1.5551
H 1.9181 -3.0829 0.0359
H 0.4865 -3.5594 -1.7616
C 1.0296 -1.3202 0.8546
C -0.6069 1.6856 -1.0709
H 2.0736 -1.6977 -1.0126
N 0.2088 0.7957 1.6745
H -0.5448 -3.1484 -0.4108
H 1.9092 0.6322 0.5621
H -1.5610 -0.6697 -0.3919

Rotational constants (GHz): 1.321, 0.548, 0.441